# Bond dissociation enthalpy by substituent, computed (isolated molecules, 298.15 K, machine-learned potential, ±0.02 eV)

substituent      molecule                product                            bond dissociation enthalpy (eV)
methyl           C=CCC(Cl)CCC            [CH2]C(Cl)CC=C + [CH2]C            3.851
trifluoromethyl  C=CCC(Cl)CCC(F)(F)F     [CH2]C(Cl)CC=C + [CH2]C(F)(F)F     4.027
H                C=CCC(Cl)CC             [CH2]C(Cl)CC=C + [CH3]             3.894
phenyl           C=CCC(Cl)CCc1ccccc1     [CH2]C(Cl)CC=C + [CH2]c1ccccc1     3.401
acetyl           C=CCC(Cl)CCC(C)=O       [CH2]C(Cl)CC=C + [CH2]C(C)=O       3.699
4-aminophenyl    C=CCC(Cl)CCc1ccc(N)cc1  [CH2]C(Cl)CC=C + [CH2]c1ccc(N)cc1  3.362
benzyl           C=CCC(Cl)CCCc1ccccc1    [CH2]C(Cl)CC=C + [CH2]Cc1ccccc1    3.920

substituent      molecule                      product                                bond dissociation enthalpy (eV)
methyl           CCOC(=O)c1cccc(C#N)c1         [CH2]C + N#Cc1cccc(C([O])=O)c1         3.959
bromo            N#Cc1cccc(C(=O)OCBr)c1        N#Cc1cccc(C([O])=O)c1 + [CH2]Br        3.798
ethynyl          C#CCOC(=O)c1cccc(C#N)c1       C#C[CH2] + N#Cc1cccc(C([O])=O)c1       3.293
cyano            N#CCOC(=O)c1cccc(C#N)c1       [CH2]C#N + N#Cc1cccc(C([O])=O)c1       3.342
cyclopropyl      N#Cc1cccc(C(=O)OCC2CC2)c1     N#Cc1cccc(C([O])=O)c1 + [CH2]C1CC1     3.849
carbamoyl        N#Cc1cccc(C(=O)OCC(N)=O)c1    N#Cc1cccc(C([O])=O)c1 + [CH2]C(N)=O    3.700
methylthio       CSCOC(=O)c1cccc(C#N)c1        [CH2]SC + N#Cc1cccc(C([O])=O)c1        3.566
hydroxy          N#Cc1cccc(C(=O)OCO)c1         N#Cc1cccc(C([O])=O)c1 + [CH2]O         4.086
amino            N#Cc1cccc(C(=O)OCN)c1         N#Cc1cccc(C([O])=O)c1 + [CH2]N         3.857
hydroxymethyl    N#Cc1cccc(C(=O)OCCO)c1        N#Cc1cccc(C([O])=O)c1 + [CH2]CO        3.972
vinyl            C=CCOC(=O)c1cccc(C#N)c1       [CH2]C=C + N#Cc1cccc(C([O])=O)c1       3.273
mercapto         N#Cc1cccc(C(=O)OCS)c1         N#Cc1cccc(C([O])=O)c1 + [CH2]S         3.661
methoxy          COCOC(=O)c1cccc(C#N)c1        [CH2]OC + N#Cc1cccc(C([O])=O)c1        3.949
trifluoromethyl  N#Cc1cccc(C(=O)OCC(F)(F)F)c1  N#Cc1cccc(C([O])=O)c1 + [CH2]C(F)(F)F  3.846
aminomethyl      N#Cc1cccc(C(=O)OCCN)c1        N#Cc1cccc(C([O])=O)c1 + [CH2]CN        3.989
H                COC(=O)c1cccc(C#N)c1          [CH3] + N#Cc1cccc(C([O])=O)c1          3.866
carboxy          N#Cc1cccc(C(=O)OCC(=O)O)c1    N#Cc1cccc(C([O])=O)c1 + [CH2]C(=O)O    3.642
acetamido        CC(=O)NCOC(=O)c1cccc(C#N)c1   [CH2]NC(C)=O + N#Cc1cccc(C([O])=O)c1   3.819
fluoro           N#Cc1cccc(C(=O)OCF)c1         N#Cc1cccc(C([O])=O)c1 + [CH2]F         4.108
acetyl           CC(=O)COC(=O)c1cccc(C#N)c1    [CH2]C(C)=O + N#Cc1cccc(C([O])=O)c1    3.616

substituent        molecule              product                        bond dissociation enthalpy (eV)
2-furyl            CSCOC(=O)OCc1ccco1    CSCOC(=O)O[CH]c1ccco1 + [H]    3.755
phenoxy            CSCOC(=O)OCOc1ccccc1  CSCOC(=O)O[CH]Oc1ccccc1 + [H]  4.333
chloromethyl       CSCOC(=O)OCCCl        CSCOC(=O)O[CH]CCl + [H]        4.250
H                  COC(=O)OCSC           [CH2]OC(=O)OCSC + [H]          4.334
fluoromethyl       CSCOC(=O)OCCF         CSCOC(=O)O[CH]CF + [H]         4.227
2-thienyl          CSCOC(=O)OCc1cccs1    CSCOC(=O)O[CH]c1cccs1 + [H]    3.771
dimethylphosphino  CSCOC(=O)OCP(C)C      CSCOC(=O)O[CH]P(C)C + [H]      4.109
vinyl              C=CCOC(=O)OCSC        C=C[CH]OC(=O)OCSC + [H]        3.622